Geometry, computed (gas phase, Å, at the energy minimum)

26
C10H10B2O4
H -0.6106 -0.0901 -3.6988
H -1.1530 -1.7928 3.9192
H -1.6380 2.7218 -0.6409
O -1.8043 -0.9021 1.7975
C 0.3350 -0.4133 -1.7878
C 1.0835 -1.5394 -2.2117
H -1.8635 1.9040 -2.9644
C -1.0925 1.8384 -0.9461
C -0.5231 0.2721 -2.6827
H 1.4772 -0.2950 1.4336
O -0.7181 -0.9403 3.8801
H -1.8647 -0.4316 0.9635
C 2.0639 -1.7261 -0.0207
B -0.2884 1.7339 1.4484
C -1.2190 1.3786 -2.2743
C 1.9285 -2.1852 -1.3483
H 2.7403 -2.2312 0.6543
H 0.9792 -1.8765 -3.2347
H 2.4972 -3.0415 -1.6815
O -0.4270 0.9423 2.5555
H -0.2458 3.3086 2.5570
C 0.4552 0.0449 -0.4478
C -0.2927 1.1901 -0.0242
C 1.3484 -0.6413 0.4171
B -0.9863 -0.3039 2.7101
O -0.1814 3.0757 1.6274
SMILES: OB(O)OB(O)c1cccc2ccccc12